# Conformers, calculated (isolated molecules, atoms numbered as in the SMILES, hydrogens last, ±0.004 eV)

## OCCc1ccns1

| conformer | shape | ΔE (eV) |
| --- | --- | --- |
| 1 | H9-O1-C2-C3 -61°; O1-C2-C3-C4 62°; C2-C3-C4-C5 -91° | 0.000 |
| 2 | H9-O1-C2-C3 164°; O1-C2-C3-C4 -68°; C2-C3-C4-C5 -133° | 0.022 |
| 3 | H9-O1-C2-C3 -172°; O1-C2-C3-C4 69°; C2-C3-C4-C5 -66° | 0.046 |
| 4 | H9-O1-C2-C3 180°; O1-C2-C3-C4 179°; C2-C3-C4-C5 -94° | 0.051 |
| 5 | H9-O1-C2-C3 -68°; O1-C2-C3-C4 -178°; C2-C3-C4-C5 -91° | 0.065 |

## OCCc1ccsc1F

| conformer | shape | ΔE (eV) |
| --- | --- | --- |
| 1 | H10-O1-C2-C3 66°; O1-C2-C3-C4 -60°; C2-C3-C4-C5 86° | 0.000 |
| 2 | H10-O1-C2-C3 -174°; O1-C2-C3-C4 67°; C2-C3-C4-C5 -70° | 0.029 |
| 3 | H10-O1-C2-C3 66°; O1-C2-C3-C4 176°; C2-C3-C4-C5 -78° | 0.041 |
| 4 | H10-O1-C2-C3 175°; O1-C2-C3-C4 177°; C2-C3-C4-C5 -80° | 0.043 |
| 5 | H10-O1-C2-C3 -64°; O1-C2-C3-C4 -179°; C2-C3-C4-C5 -78° | 0.056 |

## OCCc1ccsc1/N=N/c1ncon1

| conformer | shape | ΔE (eV) |
| --- | --- | --- |
| 1 | H16-O1-C2-C3 68°; O1-C2-C3-C4 -94°; C2-C3-C4-C5 -134°; S7-C8-N9-N10 -1°; N9-N10-C11-N12 -1°; hydrogen bond O1-H···N9 2.11 Å | 0.000 |
| 2 | H16-O1-C2-C3 -68°; O1-C2-C3-C4 -178°; C2-C3-C4-C5 95°; S7-C8-N9-N10 -1°; N9-N10-C11-N12 2° | 0.064 |
| 3 | H16-O1-C2-C3 -66°; O1-C2-C3-C4 92°; C2-C3-C4-C5 136°; S7-C8-N9-N10 1°; N9-N10-C11-N12 170°; hydrogen bond O1-H···N9 2.09 Å | 0.100 |
| 4 | H16-O1-C2-C3 -67°; O1-C2-C3-C4 179°; C2-C3-C4-C5 -94°; S7-C8-N9-N10 1°; N9-N10-C11-N12 0° | 0.103 |
| 5 | H16-O1-C2-C3 71°; O1-C2-C3-C4 178°; C2-C3-C4-C5 -93°; S7-C8-N9-N10 1°; N9-N10-C11-N12 155° | 0.124 |

## OCCc1cnc([C@H](Br)C2CC2)nc1

| conformer | shape | ΔE (eV) |
| --- | --- | --- |
| 1 | H15-O1-C2-C3 -73°; O1-C2-C3-C4 62°; C2-C3-C4-C5 -90°; N6-C7-C8-Br9 80°; C7-C8-C10-C11 -157° | 0.000 |
| 2 | H15-O1-C2-C3 -169°; O1-C2-C3-C4 66°; C2-C3-C4-C5 -79°; N6-C7-C8-Br9 82°; C7-C8-C10-C11 -158° | 0.007 |
| 3 | H15-O1-C2-C3 -68°; O1-C2-C3-C4 63°; C2-C3-C4-C5 84°; N6-C7-C8-Br9 80°; C7-C8-C10-C11 -157° | 0.008 |
| 4 | H15-O1-C2-C3 -173°; O1-C2-C3-C4 65°; C2-C3-C4-C5 -80°; N6-C7-C8-Br9 -99°; C7-C8-C10-C11 -157° | 0.011 |
| 5 | H15-O1-C2-C3 -179°; O1-C2-C3-C4 -180°; C2-C3-C4-C5 -92°; N6-C7-C8-Br9 -103°; C7-C8-C10-C11 -157° | 0.033 |

## OCCc1cnc([C@H](O)c2nncc(CO)n2)[nH]1

| conformer | shape | ΔE (eV) |
| --- | --- | --- |
| 1 | H19-O1-C2-C3 168°; O1-C2-C3-C4 -64°; C2-C3-C4-C5 -114°; N6-C7-C8-O9 -147°; C7-C8-O9-H26 175°; hydrogen bond O16-H···N17 1.98 Å | 0.000 |
| 2 | H19-O1-C2-C3 -75°; O1-C2-C3-C4 -65°; C2-C3-C4-C5 -137°; N6-C7-C8-O9 -172°; C7-C8-O9-H26 -114°; hydrogen bond O9-H···N11 1.98 Å; hydrogen bond O16-H···N17 2.06 Å; hydrogen bond N18-H···O1 2.25 Å | 0.012 |
| 3 | H19-O1-C2-C3 -176°; O1-C2-C3-C4 67°; C2-C3-C4-C5 132°; N6-C7-C8-O9 -94°; C7-C8-O9-H26 53°; hydrogen bond O16-H···N17 2.04 Å; hydrogen bond N18-H···O1 2.27 Å; hydrogen bond N18-H···N11 2.26 Å | 0.074 |
| 4 | H19-O1-C2-C3 -80°; O1-C2-C3-C4 -61°; C2-C3-C4-C5 -130°; N6-C7-C8-O9 -95°; C7-C8-O9-H26 52°; hydrogen bond O16-H···N17 2.06 Å; hydrogen bond N18-H···O1 2.18 Å; hydrogen bond N18-H···N17 2.23 Å | 0.090 |
| 5 | H19-O1-C2-C3 141°; O1-C2-C3-C4 -68°; C2-C3-C4-C5 -125°; N6-C7-C8-O9 -119°; C7-C8-O9-H26 53°; hydrogen bond O1-H···O16 1.98 Å; hydrogen bond N18-H···O1 2.20 Å | 0.104 |

## OCCc1cnc(F)c2scnc12

| conformer | shape | ΔE (eV) |
| --- | --- | --- |
| 1 | H14-O1-C2-C3 53°; O1-C2-C3-C4 -88°; C2-C3-C4-C5 -124°; hydrogen bond O1-H···N12 1.95 Å | 0.000 |
| 2 | H14-O1-C2-C3 -64°; O1-C2-C3-C4 64°; C2-C3-C4-C5 -99° | 0.026 |
| 3 | H14-O1-C2-C3 -173°; O1-C2-C3-C4 65°; C2-C3-C4-C5 -100° | 0.052 |
| 4 | H14-O1-C2-C3 69°; O1-C2-C3-C4 180°; C2-C3-C4-C5 -102° | 0.056 |
| 5 | H14-O1-C2-C3 175°; O1-C2-C3-C4 179°; C2-C3-C4-C5 -106° | 0.065 |